Computed reaction thermochemistry (isolated molecules, 298.15 K, machine-learned potential, ±3 kJ/mol)

reaction: reaction enthalpy (kJ/mol); ΔG (kJ/mol)
- NCCOC(=O)C(N)S + ClCl → NC(Cl)COC(=O)C(N)S + Cl: -134.1; -128.9